# Computed dissociation curves (gas phase, molecules kept rigid in the shapes that they have in contact, zero with the same shapes far apart, machine-learned potential, ±0.4 kJ/mol)

## O=C(O)CCF and c1cnc[nH]1, C···N

distance (Å),energy (kJ/mol)
2.61,-14.3
2.81,-24.8
3.01,-27.3
3.21,-25.9
3.41,-23.0
3.71,-18.2
4.01,-14.0
4.51,-8.9
5.01,-5.8
6.01,-2.5
7.01,-1.3
9.01,-0.5

## C=C[S@@](C)=O and ethanol, CCO, O···H

distance (Å),energy (kJ/mol)
1.44,-14.2
1.64,-34.0
1.84,-38.3
2.04,-36.2
2.24,-31.7
2.54,-24.5
2.84,-18.4
3.34,-11.4
3.84,-7.2
4.84,-3.2
5.84,-1.6
7.84,-0.6

## NC(=O)CCBr and ethylene oxide, C1CO1, H···O

distance (Å),energy (kJ/mol)
1.51,-13.3
1.71,-35.0
1.91,-39.7
2.11,-37.2
2.31,-32.3
2.61,-24.5
2.91,-18.1
3.41,-11.0
3.91,-7.0
4.91,-3.2
5.91,-1.7
7.91,-0.7

## cyclopentanone, O=C1CCCC1 and methanol, CO, O···H

distance (Å),energy (kJ/mol)
1.50,-9.9
1.70,-26.7
1.90,-30.2
2.10,-28.4
2.30,-24.7
2.60,-18.9
2.90,-14.1
3.40,-8.8
3.90,-5.6
4.90,-2.7
5.90,-1.4
7.90,-0.6

## N#CCCl and thiophene, c1ccsc1, H···S

distance (Å),energy (kJ/mol)
2.41,-12.8
2.61,-20.5
2.81,-22.3
3.01,-21.3
3.21,-19.0
3.51,-15.3
3.81,-11.9
4.31,-7.7
4.81,-5.0
5.81,-2.2
6.81,-1.1
8.81,-0.4

## C[C@@H](F)CN and benzonitrile, N#Cc1ccccc1, C···N

distance (Å),energy (kJ/mol)
3.02,-12.2
3.22,-17.7
3.42,-19.0
3.62,-18.2
3.82,-16.5
4.12,-13.5
4.42,-10.7
4.92,-7.3
5.42,-5.0
6.42,-2.6
7.42,-1.6
9.42,-0.7